Enthalpies of isomers (calculated, isolated molecules, 298.15 K, machine-learned potential, ±0.009 eV)

C6H7BrO:

| isomer | relative enthalpy (eV) |
| --- | --- |
| C=C/C=C(/Br)C(C)=O | 0.115 |
| C=C/C=C(\Br)C(C)=O | 0.000 |

C13H16O:

| isomer | relative enthalpy (eV) |
| --- | --- |
| C/C(=C\Oc1ccccc1)C1CCC1 | 0.000 |
| C/C(=C/Oc1ccccc1)C1CCC1 | 0.032 |